**Electron affinities of radicals, computed (gas phase, 298.15 K, machine-learned potential, ±0.02 eV)**

{"radical": "C=C(C)CC([NH])(C#N)OC", "anion": "C=C(C)CC([NH-])(C#N)OC", "electron_affinity_ev": 2.231}
{"radical": "[NH]c1cccc(NC(=O)CBr)c1", "anion": "[NH-]c1cccc(NC(=O)CBr)c1", "electron_affinity_ev": 1.998}
{"radical": "Nc1cccc([N]C(=O)CBr)c1", "anion": "Nc1cccc([N-]C(=O)CBr)c1", "electron_affinity_ev": 2.900}
{"radical": "Nc1cccc(NC(=O)[CH]Br)c1", "anion": "Nc1cccc(NC(=O)[CH-]Br)c1", "electron_affinity_ev": 2.131}